## Calculated hydrolysis of the C(=O)-N bond with O by substituent (isolated molecules, 298.15 K, ±3 kJ/mol)

substituent,molecule,product,reaction enthalpy (kJ/mol)
vinyl,C=CCC(=O)N(C)CCN,C=CCC(=O)O + CNCCN,24.5
fluoro,CN(CCN)C(=O)CF,CNCCN + O=C(O)CF,31.6
aminomethyl,CN(CCN)C(=O)CCN,CNCCN + NCCC(=O)O,24.1
methylthio,CSCC(=O)N(C)CCN,CNCCN + CSCC(=O)O,33.7
ethyl,CCCC(=O)N(C)CCN,CCCC(=O)O + CNCCN,23.7